Distorted molecules: calculated forces (eV/Å, ±0.009) and positions (Å); atoms in the order of the SMILES, hydrogens last

## OCC(=S)OCBr

Energy above the relaxed shape: 0.351 eV

atom Fx Fy Fz x y z
O1 2.273 -3.154 -0.226 2.178 1.627 0.343
C2 0.185 -0.304 1.403 1.602 0.335 0.223
C3 2.473 -1.271 -0.013 0.092 0.354 -0.030
S4 -1.576 2.514 0.067 -0.803 1.630 -0.024
O5 -0.178 -1.257 0.017 -0.305 -0.883 -0.249
C6 0.946 -2.191 -0.206 -1.678 -1.138 -0.438
Br7 -0.206 -0.025 0.422 -2.640 -1.212 1.206
H8 -2.757 2.655 -0.028 1.465 2.184 0.325
H9 -0.167 0.561 -0.981 1.733 -0.230 1.200
H10 -0.161 0.259 -0.078 2.111 -0.266 -0.537
H11 -0.752 0.878 -0.861 -2.095 -0.373 -1.019
H12 -0.079 1.336 0.484 -1.718 -2.166 -0.899

## ClC/C=C\C=C\C1CCC1

Energy above the relaxed shape: 11.503 eV

atom Fx Fy Fz x y z
Cl1 1.207 0.404 1.032 4.599 -2.409 -0.142
C2 3.143 -6.824 -1.739 3.391 -1.659 -1.306
C3 -4.832 7.285 0.652 2.288 -2.696 -1.037
C4 -0.677 -5.230 -2.161 1.054 -2.022 -0.616
C5 10.024 1.911 -2.035 0.582 -0.759 -0.207
C6 -3.212 6.478 3.407 -0.605 -0.389 -0.049
C7 2.806 -2.514 -8.147 -0.962 1.212 0.557
C8 7.318 -15.671 14.840 -1.788 1.561 1.600
C9 16.388 6.537 -11.393 -2.657 2.354 1.186
C10 0.336 -1.213 2.482 -2.193 1.860 -0.320
H11 -0.825 1.903 0.291 3.369 -0.656 -1.077
H12 -2.464 1.384 1.469 4.094 -1.961 -2.240
H13 0.817 -1.029 -0.548 2.095 -3.650 -1.431
H14 1.792 -0.499 0.504 0.061 -2.584 -0.782
H15 -2.379 -0.566 1.319 1.529 -0.035 -0.366
H16 -2.986 -1.782 0.086 -1.288 -1.129 -0.132
H17 -1.411 -0.636 0.683 0.014 1.780 0.342
H18 -1.864 1.807 -2.459 -1.155 1.392 2.740
H19 0.534 2.672 -1.437 -2.300 0.288 2.008
H20 -3.108 -0.707 -0.417 -1.790 3.315 1.261
H21 -20.240 5.131 5.003 -3.428 2.555 1.350
H22 -0.013 0.162 -0.438 -2.848 1.048 -0.620
H23 -0.352 0.995 -0.994 -1.825 2.523 -1.046

## CP(C)c1cc(C(N)=O)[nH]n1

Energy above the relaxed shape: 1.225 eV

atom Fx Fy Fz x y z
C1 -0.674 0.712 -0.792 -1.348 2.551 -1.169
P2 3.896 -1.801 3.492 -1.819 0.862 -1.642
C3 -0.636 0.469 -1.033 -0.647 0.554 -2.993
C4 -2.007 0.202 -0.985 -0.281 0.143 -0.264
C5 -0.113 0.033 -0.084 -0.437 -0.830 0.745
C6 0.110 0.005 0.049 0.807 -0.936 1.337
C7 0.020 0.076 -0.103 1.392 -1.730 2.435
N8 0.001 -0.045 0.055 0.552 -2.590 3.054
O9 0.005 -0.024 0.034 2.565 -1.596 2.743
N10 0.066 -0.159 0.208 1.605 -0.064 0.685
N11 -0.683 0.197 -0.491 0.981 0.602 -0.284
H12 0.090 0.894 0.084 -1.949 3.080 -1.908
H13 -0.039 -0.390 -0.061 -0.303 2.841 -1.274
H14 -0.118 -0.197 -0.057 -1.702 2.831 -0.179
H15 -0.189 0.009 0.130 -0.537 -0.503 -3.225
H16 0.444 -0.074 -0.778 -1.225 1.020 -3.792
H17 -0.167 0.074 0.348 0.338 1.014 -2.937
H18 0.029 0.002 0.010 -1.340 -1.364 0.987
H19 0.002 0.007 -0.004 0.915 -3.160 3.795
H20 -0.015 0.004 -0.012 -0.401 -2.694 2.767
H21 -0.019 0.004 -0.010 2.578 0.090 0.888